## Calculated effects of one substituent (gas phase, 298.15 K, ±0.5 kcal/mol)

### Addition of methanol to the carbonyl group with CO

substituent,molecule,product,reaction enthalpy (kcal/mol)
trifluoromethoxy,C#CCC(CC=O)OC(F)(F)F,C#CCC(CC(O)OC)OC(F)(F)F,-14.4
cyanomethyl,C#CCC(CC#N)CC=O,C#CCC(CC#N)CC(O)OC,-11.6
cyclopropyl,C#CCC(CC=O)C1CC1,C#CCC(CC(O)OC)C1CC1,-11.3
H,C#CCCCC=O,C#CCCCC(O)OC,-11.0
methyl,C#CCC(C)CC=O,C#CCC(C)CC(O)OC,-10.9
hydroxy,C#CCC(O)CC=O,C#CCC(O)CC(O)OC,-10.6
difluoromethyl,C#CCC(CC=O)C(F)F,C#CCC(CC(O)OC)C(F)F,-9.5

### Bond dissociation enthalpy

substituent,molecule,product,bond dissociation enthalpy (kcal/mol)
dihydroxyboryl,COC(CB(O)O)(OC)S(C)=O,[CH2]OC(CB(O)O)(OC)S(C)=O + [H],96.0
benzyl,COC(CCc1ccccc1)(OC)S(C)=O,[CH2]OC(CCc1ccccc1)(OC)S(C)=O + [H],96.9
H,COC(C)(OC)S(C)=O,[CH2]OC(C)(OC)S(C)=O + [H],97.1
allyl,C=CCCC(OC)(OC)S(C)=O,[CH2]OC(CCC=C)(OC)S(C)=O + [H],97.2
formyl,COC(CC=O)(OC)S(C)=O,[CH2]OC(CC=O)(OC)S(C)=O + [H],97.9
cyanomethyl,COC(CCC#N)(OC)S(C)=O,[CH2]OC(CCC#N)(OC)S(C)=O + [H],98.3
cyclopropyl,COC(CC1CC1)(OC)S(C)=O,[CH2]OC(CC1CC1)(OC)S(C)=O + [H],98.5
carboxy,COC(CC(=O)O)(OC)S(C)=O,[CH2]OC(CC(=O)O)(OC)S(C)=O + [H],99.6

### Hydrolysis of the C(=O)-N bond with O

substituent,molecule,product,reaction enthalpy (kcal/mol)
H,CCNC(=O)CN,CCN + NCC(=O)O,7.9
cyclopropyl,CCNC(=O)C(N)C1CC1,CCN + NC(C(=O)O)C1CC1,9.0
mercapto,CCNC(=O)C(N)S,CCN + NC(S)C(=O)O,9.1
benzyl,CCNC(=O)C(N)Cc1ccccc1,CCN + NC(Cc1ccccc1)C(=O)O,9.3
trifluoromethyl,CCNC(=O)C(N)C(F)(F)F,CCN + NC(C(=O)O)C(F)(F)F,9.4
hydroxymethyl,CCNC(=O)C(N)CO,CCN + NC(CO)C(=O)O,9.4
methoxycarbonyl,CCNC(=O)C(N)C(=O)OC,CCN + COC(=O)C(N)C(=O)O,9.5
bromo,CCNC(=O)C(N)Br,CCN + NC(Br)C(=O)O,9.5
phenyl,CCNC(=O)C(N)c1ccccc1,CCN + NC(C(=O)O)c1ccccc1,9.6
ethynyl,C#CC(N)C(=O)NCC,C#CC(N)C(=O)O + CCN,9.8
methoxy,CCNC(=O)C(N)OC,CCN + COC(N)C(=O)O,10.3
methylsulfonyl,CCNC(=O)C(N)S(C)(=O)=O,CCN + CS(=O)(=O)C(N)C(=O)O,11.7